**Electron affinities of radicals (computed, gas phase, 298.15 K, ±0.5 kcal/mol)**

| radical | anion | electron affinity (kcal/mol) |
| --- | --- | --- |
| C1CCSC2=C(CC1)[N]N=N2 | C1CCSc2nn[n-]c2CC1 | 75.6 |
| C1CCC2=C(CC1)N=N[N]2 | C1CCc2nn[n-]c2CC1 | 71.0 |
| C1CCc2nnc(C[N]C3CC4SCCC4CN3)nc2CC1 | C1CCc2nnc(C[N-]C3CC4SCCC4CN3)nc2CC1 | 37.6 |
| C1CCc2nnc(CNC3CC4SCCC4C[N]3)nc2CC1 | C1CCc2nnc(CNC3CC4SCCC4C[N-]3)nc2CC1 | 31.5 |
| C1C[N]C23OCCC2CSCCC3C1 | C1C[N-]C23OCCC2CSCCC3C1 | 34.2 |
| C1C[N]C2CCC2NC1 | C1C[N-]C2CCC2NC1 | 23.9 |
| C1C[N]C2CCCC23CCCC3SC1 | C1C[N-]C2CCCC23CCCC3SC1 | 22.9 |
| C1C[N]C2CCNC2C1 | C1C[N-]C2CCNC2C1 | 24.8 |
| C1CNC2CC[N]C2C1 | C1CNC2CC[N-]C2C1 | 15.3 |
| C1C[N]C2CCOC2C1 | C1C[N-]C2CCOC2C1 | 23.6 |